# Geometry (computed, gas phase, Å, at the energy minimum)

22
C10H7FN2O2
C 0.3174 2.2033 0.2683
H -1.0786 1.0781 -2.5949
C -0.4831 -1.5662 -1.4750
C -0.2779 2.2527 -0.9742
C 1.2001 0.8945 2.2859
N 0.4877 -1.4736 0.6517
O 1.3155 -0.1614 2.8752
N -2.7113 -2.0087 -2.7701
C 0.2841 -0.1753 0.2584
C -0.6009 1.0568 -1.6250
H 0.0695 -3.3276 -0.2766
C -0.3719 -2.3441 -0.1457
O 1.6029 2.0496 2.8292
C 0.6185 1.0040 0.9401
F 0.5945 3.3675 0.8571
H 0.3509 -1.8378 -2.1275
H 0.6261 -1.6382 1.6366
H 1.9522 1.8171 3.6994
H -1.3637 -2.4494 0.3029
C -1.7256 -1.8204 -2.1958
C -0.3164 -0.1360 -1.0075
H -0.4901 3.2150 -1.4126

Structure: N#C[C@@H]1CNc2c1ccc(F)c2C(=O)O

48
C18H25N2O2P
H -0.2839 1.3011 -2.6250
H -1.9156 0.6131 -2.6615
C 1.4045 -0.0929 -0.0074
C 1.3276 -0.9675 -1.2688
C -3.2878 2.6947 0.6946
C -0.9774 0.6434 -2.1059
H 2.9278 0.5197 1.4059
C -2.2952 2.3310 1.5972
H 0.4912 -0.6888 -4.2440
C 2.8171 -0.1745 0.5710
H 3.7680 1.2054 -0.7907
H 0.4548 -2.4184 -3.8179
P -0.4087 -1.0982 -1.9609
C -1.0271 0.6100 2.9295
C -0.0728 -1.4684 -3.7311
H -4.6996 -0.3443 0.2089
H -0.9553 1.3214 3.7538
C 2.2780 0.7855 -2.7917
C 0.3181 0.5709 2.1931
O 0.7920 -3.5526 2.8364
H -0.6406 -0.3435 0.5275
H -1.2052 1.0542 -1.1220
N 0.7841 -2.1582 2.6627
H 4.8638 -0.0110 -0.1181
H 2.4783 -1.2656 -3.0766
H -1.6217 3.0847 1.9867
H 0.1426 -2.6477 0.7826
H -1.2283 -0.3691 3.3652
H 0.5235 1.5647 1.7856
H 2.9966 -1.1816 0.9542
O 3.7238 -0.6826 -1.6284
H 1.1103 0.3361 2.9032
H -1.0332 -1.5819 -4.2328
C 0.4103 -1.8584 1.4833
C 0.3226 -0.4293 1.0383
N 2.1651 1.8553 -3.2167
C 2.4542 -0.5772 -2.2338
C 3.8540 0.1573 -0.4828
H -2.9381 -0.9797 1.8144
H -4.9285 2.0136 -0.5148
C -3.0360 0.0530 1.5032
H 1.2195 0.9434 -0.3158
H 1.5772 -1.9964 -0.9854
C -2.1546 1.0055 2.0140
H -3.3842 3.7268 0.3873
C -4.0295 0.4105 0.5963
H 1.0763 -3.6464 3.7480
C -4.1578 1.7329 0.1891

Structure: CP(C)[C@@H]1[C@@H]([C@@H](/C=N/O)CCc2ccccc2)CCO[C@@H]1C#N